Geometry and vibrations, calculated (gas phase, Å, at the energy minimum)

CP(C)[C@H](CO)Sc1[nH]nnc1[C@@H](Sc1nnco1)[N+](=O)[O-], C9H13N6O4PS2

Vibrational wavenumbers, cm⁻¹: 23, 33, 40, 50, 60, 66, 78, 86, 96, 117, 129, 148, 170, 182, 197, 211, 225, 230, 248, 255, 258, 289, 314, 318, 361, 379, 418, 446, 464, 507, 522, 562, 609, 624, 641, 645, 696, 704, 713, 724, 729, 764, 767, 823, 831, 854, 861, 882, 910, 929, 967, 969, 973, 992, 1001, 1016, 1044, 1091, 1106, 1120, 1128, 1159, 1193, 1212, 1226, 1238, 1274, 1304, 1305, 1309, 1313, 1324, 1359, 1384, 1399, 1452, 1467, 1472, 1476, 1480, 1496, 1511, 1523, 1575, 1580, 1625, 3011, 3025, 3045, 3079, 3096, 3103, 3112, 3119, 3119, 3130, 3302, 3637, 3734
Zero-point energy: 155.5 kcal/mol
Entropy at 298.15 K (vibrations below 60 cm^-1 counted as 60): 667.8 J/(mol K)
Rotational constants (GHz): 0.312, 0.182, 0.141

35
C9H13N6O4PS2
C 1.2579 -0.9464 -0.6363
N -2.6688 -0.5105 1.7017
C 1.1667 -2.0826 0.1403
C 0.5968 3.6941 -1.6749
H 0.5962 4.2852 -2.5904
S 1.4557 0.7381 -0.2491
O -2.5998 -2.5762 2.4700
H -0.5141 0.4979 -3.3236
H -0.0826 2.0036 -4.1228
H 1.1564 -1.1998 2.0641
H -0.0669 2.9704 1.0354
P -0.7039 2.4078 -1.8274
O -1.9900 2.3598 1.0398
H -0.3126 1.3879 1.7757
C 1.2065 -2.1895 1.6153
N 1.0664 -3.1726 -0.6631
C 0.0325 1.4340 -3.2011
H 1.2406 -0.9355 -2.7595
H 1.5919 3.2676 -1.5346
H 1.0960 1.2418 -3.0422
H -0.8956 0.4292 -0.4310
O 2.5429 -3.8675 2.5756
C -3.3501 -1.4836 2.1868
S -0.0571 -3.2828 2.3389
C -0.6239 2.0357 0.9553
H 0.3663 4.3652 -0.8494
C -1.3597 -2.1675 2.1052
N 2.5423 -2.7735 2.0401
N 1.2082 -1.4472 -1.8933
H -4.4046 -1.5274 2.3862
H -2.4673 1.5374 1.2059
N 1.0881 -2.7794 -1.9041
O 3.5124 -2.0853 1.7942
C -0.2872 1.3326 -0.3694
N -1.3394 -0.9611 1.6419

CP(C)[C@H](CO)c1cccc(C(F)F)c1, C11H15F2OP

Vibrational wavenumbers, cm⁻¹: 16, 27, 42, 67, 85, 130, 141, 169, 190, 203, 220, 228, 236, 273, 289, 327, 338, 371, 430, 459, 468, 549, 554, 590, 672, 690, 716, 729, 774, 792, 827, 839, 875, 904, 912, 940, 946, 966, 1001, 1006, 1018, 1057, 1085, 1099, 1115, 1134, 1180, 1187, 1197, 1203, 1271, 1307, 1316, 1330, 1347, 1354, 1384, 1395, 1406, 1424, 1465, 1468, 1476, 1476, 1483, 1514, 1526, 1639, 1657, 3017, 3023, 3026, 3030, 3087, 3107, 3112, 3113, 3130, 3131, 3179, 3189, 3199, 3216, 3817
Zero-point energy: 151.4 kcal/mol
Entropy at 298.15 K (vibrations below 60 cm^-1 counted as 60): 540.2 J/(mol K)
Rotational constants (GHz): 0.810, 0.290, 0.287

30
C11H15F2OP
H 1.7418 -1.7715 -1.4394
C 0.5959 0.0179 0.0306
F 1.5282 -2.0618 4.2034
H -1.2049 2.2010 0.5987
H -3.4073 1.3828 -2.6686
H 3.1936 1.5564 1.5899
C -0.1584 0.0267 -1.2731
C -0.0678 -1.3275 -1.9748
H 1.9524 1.5735 -0.5436
C 0.5059 -1.8084 3.3466
H -0.3248 -1.4192 3.9352
C 0.9450 -0.8791 2.2529
H -0.5566 -2.0957 -1.3677
C -2.4526 0.8582 -2.6946
H -1.7230 1.4815 -3.2146
O 1.2682 -1.6894 -2.2712
H -2.6399 2.7055 -0.2943
C 0.2423 -0.8659 1.0522
H 2.5477 -0.0186 3.3907
C 2.3645 0.8790 1.4446
C 2.0060 -0.0027 2.4569
P -1.9366 0.4923 -0.9687
H -1.0456 2.7844 -1.0709
H -0.5865 -1.5472 0.9126
C 1.6655 0.8879 0.2430
F 0.1091 -3.0001 2.8267
H -0.5796 -1.2867 -2.9344
H 0.2887 0.7788 -1.9306
H -2.5986 -0.0645 -3.2531
C -1.6726 2.2124 -0.3845

CP(C)[C@H](CO)n1cc2nncc(Cc3nccs3)c2c1, C14H17N4OPS

Vibrational wavenumbers, cm⁻¹: 12, 21, 40, 43, 55, 60, 99, 139, 151, 162, 180, 216, 221, 236, 244, 254, 269, 289, 296, 324, 344, 366, 377, 439, 491, 516, 527, 567, 599, 603, 607, 633, 653, 667, 684, 691, 712, 731, 739, 752, 765, 786, 805, 807, 834, 882, 891, 898, 904, 910, 922, 940, 967, 973, 1035, 1068, 1070, 1075, 1084, 1098, 1127, 1186, 1195, 1199, 1214, 1228, 1247, 1251, 1290, 1320, 1326, 1336, 1346, 1350, 1371, 1387, 1418, 1421, 1445, 1465, 1468, 1470, 1472, 1477, 1479, 1480, 1512, 1524, 1542, 1593, 1630, 3018, 3028, 3030, 3052, 3066, 3105, 3118, 3119, 3120, 3125, 3125, 3187, 3230, 3264, 3273, 3276, 3795
Zero-point energy: 186.4 kcal/mol
Entropy at 298.15 K (vibrations below 60 cm^-1 counted as 60): 616.8 J/(mol K)
Rotational constants (GHz): 0.372, 0.205, 0.158

38
C14H17N4OPS
C 0.1691 2.1961 -1.5541
H -4.2090 -1.1601 2.4995
O 1.2129 -2.8335 -0.0913
C 2.5301 1.8857 -0.8654
C 3.9892 0.4820 0.0022
C 4.2936 0.2839 -1.3094
C 0.4753 -2.5477 1.0762
H 5.0375 -0.3673 -1.7340
C -0.9486 -2.0888 0.7784
N -0.9411 -0.9334 -0.1112
N -2.0817 1.0279 -2.8278
H -3.4798 -0.5558 0.9990
H 1.3477 -2.0109 -0.5717
C -0.0415 0.1019 -0.0374
H 1.6531 3.7286 -1.5209
N 2.9851 1.3880 0.2501
H -0.1635 3.6296 -3.1033
N -1.5853 2.1463 -3.2566
H 1.1665 3.1576 0.0790
P -1.9166 -1.8836 2.3666
H -1.4600 0.5334 2.1742
H -0.3078 -0.2794 3.2576
H 0.9934 -1.8135 1.7012
H -1.9485 0.0360 3.8060
H 0.4145 -3.4740 1.6432
C -3.5452 -1.4108 1.6726
C -1.3483 -0.2365 2.9380
H -3.9809 -2.2566 1.1413
C -0.4885 2.7071 -2.6413
C -1.4863 0.4467 -1.7519
S 3.2925 1.2684 -2.2885
H -1.4474 -2.8906 0.2300
C -0.3577 0.9847 -1.0601
H 0.7261 0.1406 0.7138
H 4.4726 -0.0102 0.8307
C -1.8206 -0.7553 -1.1324
C 1.3793 2.8449 -0.9441
H -2.5803 -1.4814 -1.3582

CP(C)[C@H](COC(F)(F)F)Sc1nnc(F)n1C(F)(F)F, C8H9F7N3OPS

Vibrational wavenumbers, cm⁻¹: 10, 14, 24, 28, 42, 58, 72, 88, 108, 118, 144, 157, 179, 191, 210, 230, 239, 254, 261, 287, 330, 344, 363, 399, 433, 440, 441, 512, 527, 538, 602, 603, 626, 641, 661, 685, 696, 707, 718, 731, 741, 753, 791, 831, 881, 894, 934, 968, 1008, 1014, 1051, 1054, 1110, 1114, 1154, 1191, 1242, 1254, 1259, 1283, 1301, 1314, 1318, 1332, 1338, 1376, 1428, 1445, 1468, 1470, 1477, 1484, 1491, 1526, 1662, 3026, 3028, 3064, 3076, 3115, 3117, 3129, 3130, 3134
Zero-point energy: 119.4 kcal/mol
Entropy at 298.15 K (vibrations below 60 cm^-1 counted as 60): 647.8 J/(mol K)
Rotational constants (GHz): 0.384, 0.141, 0.125

30
C8H9F7N3OPS
H -3.3152 -1.7421 -0.5917
S 1.0104 -0.3884 0.7218
N 1.0673 1.9575 -0.6640
C 2.9878 2.7887 -0.2187
H -1.7555 -0.3038 -1.7716
H -4.1246 -1.4534 0.9448
C -0.6905 -2.4809 -2.7323
H -0.9475 0.8525 0.1729
C -0.7685 -0.5667 -1.3894
H -2.7085 -0.3766 3.2442
F -0.4654 -3.7797 -2.6867
F 4.0420 3.5495 -0.1374
N 2.9406 1.5780 0.4369
O -0.5812 -1.9878 -1.4936
C -0.6749 -0.1994 0.0751
H -0.0086 -0.0468 -1.9688
C -3.3282 -1.1023 0.2890
C 1.6674 1.1133 0.1269
F -1.9112 -2.2848 -3.2512
F 0.1780 -1.9290 -3.5848
F 3.7941 -0.2334 1.4550
H -3.5478 -0.0750 -0.0060
P -1.7425 -1.2464 1.2030
C 3.8572 1.0858 1.4127
F 5.0856 1.4539 1.1032
C -2.0263 0.0253 2.4961
H -2.4483 0.9438 2.0857
N 1.9248 3.0413 -0.8831
H -1.0827 0.2525 2.9906
F 3.5721 1.5545 2.6213

CP(C)[C@H](COc1cnno1)OC(=O)n1cnnc1, C9H12N5O4P

Vibrational wavenumbers, cm⁻¹: 18, 26, 31, 42, 51, 73, 86, 101, 138, 154, 160, 196, 201, 214, 238, 251, 273, 287, 306, 329, 372, 458, 484, 548, 556, 618, 663, 673, 682, 716, 723, 734, 756, 773, 810, 834, 842, 855, 874, 886, 891, 916, 943, 947, 972, 974, 1016, 1057, 1065, 1069, 1127, 1137, 1170, 1226, 1246, 1276, 1293, 1319, 1321, 1336, 1345, 1361, 1412, 1420, 1427, 1463, 1464, 1471, 1480, 1483, 1504, 1522, 1544, 1627, 1824, 3033, 3036, 3063, 3096, 3121, 3123, 3126, 3131, 3138, 3290, 3295, 3314
Zero-point energy: 142.2 kcal/mol
Entropy at 298.15 K (vibrations below 60 cm^-1 counted as 60): 599.8 J/(mol K)
Rotational constants (GHz): 0.404, 0.219, 0.162

31
C9H12N5O4P
H 3.1190 0.8801 1.6504
H -4.5710 -0.4020 1.3812
H 0.4912 0.0074 1.8520
H 4.2999 0.0622 0.6250
H 2.9514 0.9337 -0.1192
C 2.3442 -1.7459 -0.9458
H 3.3765 -1.9949 -1.1899
N -4.8433 -2.4791 0.8920
O -2.7021 -2.9593 0.6419
H -0.2939 -2.3640 1.5135
C 0.2737 1.7234 0.2042
H 1.7444 -2.6400 -1.1088
O -1.7358 -0.9317 1.0817
N -4.1322 -3.4552 0.6094
H -0.5185 -1.9967 -0.2111
C -0.1061 3.8899 -0.9170
C -2.8151 -1.6895 0.9583
O 0.4363 2.1766 1.3004
C 3.2455 0.3145 0.7289
C -4.1250 -1.3414 1.1240
C -0.4817 -1.5702 0.7910
H 2.0075 -0.9514 -1.6110
H 0.0068 4.4789 -0.0255
H -0.1897 1.1455 -2.5710
P 2.2885 -1.2449 0.8187
N 0.0025 2.5187 -0.9148
O 0.3261 0.4436 -0.1604
C -0.2064 2.1633 -2.2287
C 0.5816 -0.5130 0.8986
N -0.3552 4.3261 -2.1120
N -0.4191 3.2151 -2.9559

CP(C)[C@H](Cc1nccnc1N)c1n[nH]nc1CCO, C12H19N6OP

Vibrational wavenumbers, cm⁻¹: 34, 39, 51, 65, 77, 91, 98, 106, 146, 152, 177, 186, 194, 215, 224, 245, 271, 291, 328, 347, 368, 370, 402, 437, 456, 484, 497, 510, 530, 571, 589, 612, 648, 664, 680, 699, 722, 730, 756, 785, 807, 827, 842, 860, 872, 875, 923, 934, 961, 971, 973, 977, 1000, 1034, 1047, 1070, 1100, 1106, 1129, 1146, 1171, 1192, 1224, 1243, 1252, 1264, 1273, 1298, 1306, 1313, 1327, 1343, 1362, 1369, 1383, 1395, 1416, 1464, 1466, 1466, 1466, 1476, 1478, 1485, 1493, 1504, 1513, 1539, 1554, 1596, 1623, 1653, 3024, 3026, 3030, 3031, 3041, 3064, 3096, 3112, 3116, 3117, 3118, 3120, 3132, 3182, 3202, 3542, 3654, 3684, 3803
Zero-point energy: 200.6 kcal/mol
Entropy at 298.15 K (vibrations below 60 cm^-1 counted as 60): 612.8 J/(mol K)
Rotational constants (GHz): 0.475, 0.237, 0.188

39
C12H19N6OP
H 1.4465 -1.5063 0.9325
C -0.1484 -0.2013 0.2638
H 2.2062 1.2702 -3.0319
H -1.8415 2.3691 -0.0427
H -2.0607 3.4871 1.2952
H -2.8240 -0.5047 1.6238
N 1.7561 0.8334 -2.2427
N 1.6336 -2.6753 -1.2582
H -1.9027 -3.4542 1.2367
C -0.3500 0.5179 1.5510
P -1.4083 -1.5368 -0.1255
N -0.3671 0.9367 3.5960
C 1.8195 -0.5489 -2.3115
C -1.0680 -2.7536 1.2023
C 2.0695 -2.4125 -3.5750
H -0.2320 0.8243 4.5837
H 0.3401 2.6459 -1.2766
N -0.0306 -0.0116 2.7362
C 1.5954 -1.3530 -1.1680
H -0.5932 4.5247 -0.3203
H 1.8907 -4.2865 -2.5323
N -0.8762 2.0436 3.0858
H -3.7531 -1.4387 0.4338
N 2.0586 -1.0772 -3.5045
O 0.7594 2.9608 -0.4708
C 1.2893 -0.7477 0.1682
H -0.9511 -2.2817 2.1779
H 2.0105 1.2490 -1.3598
C 1.8661 -3.2083 -2.4651
H -0.2850 0.5272 -0.5381
C -0.8785 1.8056 1.7725
C -0.1907 3.7044 0.2788
C -1.3339 2.8412 0.8017
C -2.9195 -0.7492 0.5654
H 0.3585 4.1318 1.1150
H -3.1528 0.1595 0.0095
H -0.1675 -3.3132 0.9535
H 1.9771 0.0744 0.3872
H 2.2576 -2.8462 -4.5477